# Calculated bond lengths and angles (isolated molecules, atoms numbered as in the SMILES, hydrogens last)

## COC(CN)(C[N+](=O)[O-])OC

bond	length (Å)
C1-O2	1.423
O2-C3	1.400
C3-C4	1.529
C4-N5	1.455
C3-C6	1.534
C6-N7	1.485
N7=O8	1.226
N7-O9	1.220
C3-O10	1.402
O10-C11	1.419
C1-H12	1.090
C1-H13	1.085
C1-H14	1.090
C4-H15	1.091
C4-H16	1.088
N5-H17	1.009
N5-H18	1.011
C6-H19	1.083
C6-H20	1.084
C11-H21	1.086
C11-H22	1.091
C11-H23	1.090

angle	value (degrees)
C1-O2-C3	116.0
O2-C3-C4	103.9
O2-C3-C6	113.3
O2-C3-O10	112.3
C4-C3-C6	112.5
C4-C3-O10	114.4
C6-C3-O10	100.7
C3-C4-N5	111.6
C3-C6-N7	111.1
C6-N7-O8	117.1
C6-N7-O9	118.0
O8-N7-O9	125.0
C3-O10-C11	115.5

## C=Cc1ccc(CC(=O)O)o1

bond	length (Å)
C1=C2	1.337
C2-C3	1.443
C3:C4	1.362
C4:C5	1.429
C5:C6	1.356
C6-C7	1.479
C7-C8	1.512
C8=O9	1.199
C8-O10	1.350
C6:O11	1.360
O11:C3	1.364
C1-H12	1.080
C1-H13	1.079
C2-H14	1.082
C4-H15	1.076
C5-H16	1.076
C7-H17	1.090
C7-H18	1.090
O10-H19	0.965

angle	value (degrees)
C1-C2-C3	124.7
C2-C3-C4	131.9
C2-C3-O11	118.3
C4-C3-O11	109.8
C3-C4-C5	106.5
C4-C5-C6	106.2
C5-C6-C7	133.3
C5-C6-O11	110.4
C7-C6-O11	116.3
C6-C7-C8	113.1
C7-C8-O9	126.3
C7-C8-O10	110.5
O9-C8-O10	123.1
C6-O11-C3	107.2